Reaction enthalpies from bond strengths, calculated (isolated molecules, 298.15 K, bond dissociation enthalpies in kcal/mol, ±0.5 kcal/mol):

C#CCCC=N + [H][H] (hydrogen) → C#CC (propyne) + CC=N: ΔH -10.7 kcal/mol
  broken: C-C in C#CCCC=N 67.9, H-H in [H][H] (hydrogen) 104.1
  formed: C-H in C#CC (propyne) 91.5, C-H in CC=N 91.2

c1ncc2ccoc2n1 + ClCl (chlorine) → Clc1ncnc2occc12 + Cl (hydrogen chloride): ΔH -31.1 kcal/mol
  broken: C-H in c1ncc2ccoc2n1 107.1, Cl-Cl in ClCl (chlorine) 57.8
  formed: C-Cl in Clc1ncnc2occc12 93.0, H-Cl in Cl (hydrogen chloride) 103.0

C=C(C)CC(=O)CC(O)c1ccccc1 + ClCl (chlorine) → C=C(C)CC(=O)Cl + OC(CCl)c1ccccc1: ΔH -25.3 kcal/mol
  broken: C-C in C=C(C)CC(=O)CC(O)c1ccccc1 88.1, Cl-Cl in ClCl (chlorine) 57.8
  formed: C-Cl in C=C(C)CC(=O)Cl 84.1, C-Cl in OC(CCl)c1ccccc1 87.1

CS(=O)c1ccc(C(F)F)o1 + O (water) → OC(F)F + CS(=O)c1ccco1 (2-methylsulfinylfuran): ΔH -1.6 kcal/mol
  broken: C-C in CS(=O)c1ccc(C(F)F)o1 111.7, O-H in O (water) 118.6
  formed: C-O in OC(F)F 111.9, C-H in CS(=O)c1ccco1 (2-methylsulfinylfuran) 120.0